Calculated electron affinities of radicals (gas phase, 298.15 K, ±2 kJ/mol)

radical: anion; electron affinity (kJ/mol)
CO[CH]C(=O)CC(=O)C(F)F: CO[CH-]C(=O)CC(=O)C(F)F; 203
COCC(=O)[CH]C(=O)C(F)F: COCC(=O)[CH-]C(=O)C(F)F; 327
COCC(=O)CC(=O)[C](F)F: COCC(=O)CC(=O)[C-](F)F; 210